Calculated geometry (gas phase, Å, at the energy minimum)

26
C10H12N2OS
H -1.57 0.03 -1.65
C -0.66 -1.05 0.01
C -2.33 -2.75 -0.67
C 0.82 -0.62 -0.04
H -0.33 -4.20 -0.46
C 0.71 0.87 0.08
C 1.55 1.90 0.40
C -3.48 -3.09 -0.64
H -2.48 0.18 -0.15
H -1.67 3.25 -0.26
H -0.95 -1.20 1.06
H -0.63 -2.22 -1.77
N 3.45 2.85 1.52
H 3.21 0.95 0.98
O -0.08 -3.34 -0.11
C -0.91 -2.36 -0.72
C -0.78 2.66 -0.12
H 1.27 -0.91 -1.00
H 3.69 3.66 0.95
H -4.50 -3.39 -0.61
H 1.41 -1.09 0.75
S 0.70 3.42 0.34
C -0.61 1.31 -0.22
H 2.76 3.15 2.20
N 2.92 1.86 0.66
C -1.48 0.13 -0.56
SMILES: C#C[C@H](O)[C@@H]1Cc2csc(NN)c2C1

32
C10H18O3S
H -3.61 -3.19 0.45
H 2.51 1.52 2.11
H -1.83 -3.20 0.27
O -0.58 0.17 -0.09
C -2.79 -0.54 -0.35
C 1.28 1.63 0.31
H 1.93 2.81 -1.37
C 0.33 2.69 0.85
H 2.02 -2.57 -0.97
H 3.00 2.76 0.96
C 2.62 1.75 1.05
C -2.78 -3.28 -0.25
O -1.44 -1.14 1.53
C 1.50 1.82 -1.18
H 0.56 1.75 -1.73
H -3.67 -0.58 0.30
H 2.45 -1.03 0.83
C 1.32 -1.77 -0.77
C -1.54 -0.55 0.49
H 0.44 -1.71 -1.39
H -2.85 -4.21 -0.80
H -2.83 0.32 -1.00
C 0.69 0.24 0.61
H 0.16 2.57 1.92
H 0.75 3.68 0.69
C 1.56 -0.92 0.22
H 3.37 1.07 0.64
H 0.47 0.17 1.68
O -1.67 -2.02 -2.28
H 2.18 1.07 -1.58
S -2.91 -1.98 -1.48
H -0.63 2.65 0.34
SMILES: C=C[C@H](OC(=O)C[S@](C)=O)C(C)(C)C

27
C9H16O2
C 0.25 0.81 1.70
O 0.52 -3.10 -0.05
H 1.22 -3.17 1.91
H 2.21 -0.95 1.83
C -0.74 1.11 -0.52
H -1.03 -0.79 -1.55
H 2.28 0.27 -0.41
H -2.34 0.37 -1.79
C 1.90 -1.41 0.88
H 2.77 -1.92 0.47
H 0.57 2.64 -1.32
H -1.04 2.96 0.59
H -0.79 2.23 -2.37
H -2.38 2.52 -0.46
O 0.20 1.03 2.85
C -1.63 2.12 0.21
H -0.05 -1.97 1.60
C -1.62 -0.02 -1.06
H -2.18 -0.49 -0.25
H -2.14 1.65 1.05
C -0.05 1.82 -1.69
H -0.18 -3.73 0.12
H 0.59 1.14 -2.25
H 1.07 -0.85 -1.00
C 0.84 -2.45 1.18
C 0.31 0.53 0.42
C 1.43 -0.35 -0.10
SMILES: CC(C)(C)C(=C=O)CCCO

22
C9H11NO
O -0.26 -3.89 -2.41
H 2.57 0.38 1.36
C -0.96 -1.76 -1.53
C 0.70 -0.26 0.53
C 1.19 2.02 1.17
C 1.57 0.68 1.05
H -0.41 3.42 0.83
C -0.79 -3.08 -1.45
H -1.09 -3.65 -0.58
H -1.95 1.73 -0.08
H -2.45 -0.44 -0.77
C -0.09 2.38 0.76
H 2.80 2.61 2.25
H -0.63 -1.23 -2.43
H 1.02 -1.29 0.44
C -1.54 -0.94 -0.42
N 2.09 2.98 1.64
C -0.59 0.09 0.12
C -0.96 1.43 0.24
H -1.86 -1.62 0.38
H 1.65 3.79 2.05
H 0.00 -3.35 -3.16
SMILES: Nc1ccc(C/C=C/O)cc1

22
C9H11NO
H -2.09 -0.21 2.03
C -1.55 0.13 1.16
H 0.37 1.31 -1.96
N -2.33 2.39 1.56
O 2.42 -0.35 0.78
C -0.17 0.97 -1.09
C 1.79 -2.05 -0.83
C -0.84 -0.78 0.39
C -0.88 1.90 -0.32
H -0.03 -2.15 -1.92
H -0.82 -1.82 0.69
C -0.14 -0.38 -0.75
H 1.64 0.11 0.43
H 3.33 -2.14 0.60
C 2.52 -1.56 0.17
H 1.03 -0.88 -2.45
C 0.65 -1.38 -1.56
H -2.46 2.13 2.52
H -2.02 3.35 1.48
H 2.07 -3.04 -1.16
C -1.58 1.49 0.81
H -0.89 2.94 -0.61
SMILES: Nc1ccc(C/C=C\O)cc1

30
C10H16OS3
H -2.68 -0.96 -0.34
O -1.04 1.49 -1.04
H 0.63 -1.65 1.17
C -0.83 -0.29 0.56
H 0.97 0.85 -1.79
C -1.15 1.13 0.11
C 1.46 0.27 1.57
H -1.21 -0.37 1.58
H -1.02 2.09 2.02
C -1.64 -1.29 -0.29
C -1.70 2.05 1.17
S 2.94 1.35 -0.50
H 2.36 -0.25 1.89
S 0.55 -2.16 -1.70
H 2.47 2.16 1.65
H 0.87 0.46 2.47
C 1.83 0.28 -1.45
H -1.85 3.05 0.76
C 1.41 -0.95 -0.65
H -1.14 -0.54 -2.25
H 2.33 -1.48 -0.38
C 0.66 -0.68 0.66
C 1.88 1.59 0.94
H 2.41 -0.04 -2.32
H 1.03 2.20 0.65
H -1.99 -3.66 -1.88
C -1.12 -1.48 -1.70
H -1.63 -2.26 0.21
S -2.17 -2.59 -2.67
H -2.64 1.65 1.54
SMILES: CC(=O)[C@H]1C[C@H](S)S[C@H]2CSCC[C@H]21